Conformers, computed (gas phase, atoms numbered as in the SMILES, hydrogens last, from a machine-learned potential, ±0.004 eV):

NC(=O)c1cnc(NS(=O)(=O)C2CCCCC2)c(O)c1O:

conformer: shape | ΔE (eV)
- 1: H22-N1-C2-O3 170°; N1-C2-C4-C5 -4°; N6-C7-N8-S9 36°; C7-N8-S9-O10 35°; N8-S9-C12-C13 177°; S9 on C12 equatorial; hydrogen bond O21-H···O3 1.66 Å | 0.000
- 2: H22-N1-C2-O3 -5°; N1-C2-C4-C5 4°; N6-C7-N8-S9 -42°; C7-N8-S9-O10 -144°; N8-S9-C12-C13 173°; S9 on C12 equatorial; hydrogen bond O21-H···O3 1.67 Å | 0.095
- 3: H22-N1-C2-O3 178°; N1-C2-C4-C5 1°; N6-C7-N8-S9 -117°; C7-N8-S9-O10 176°; N8-S9-C12-C13 169°; S9 on C12 equatorial; hydrogen bond O19-H···O11 1.77 Å; hydrogen bond O21-H···O3 1.67 Å | 0.105
- 4: H22-N1-C2-O3 166°; N1-C2-C4-C5 -7°; N6-C7-N8-S9 146°; C7-N8-S9-O10 -143°; N8-S9-C12-C13 60°; S9 on C12 equatorial; hydrogen bond O19-H···O11 1.82 Å; hydrogen bond O21-H···O3 1.67 Å | 0.140
- 5: H22-N1-C2-O3 4°; N1-C2-C4-C5 -5°; N6-C7-N8-S9 123°; C7-N8-S9-O10 -6°; N8-S9-C12-C13 -172°; S9 on C12 axial; hydrogen bond O21-H···O3 1.66 Å | 0.162

NC(=O)c1cnc(S(=O)(=O)[C@H]2C[C@H]3CCC[C@@H]32)nc1:

- 1: H20-N1-C2-O3 -162°; N1-C2-C4-C5 22°; N6-C7-S8-O9 -73°; C7-S8-C11-C12 -172° | 0.000
- 2: H20-N1-C2-O3 162°; N1-C2-C4-C5 162°; N6-C7-S8-O9 -101°; C7-S8-C11-C12 71° | 0.008
- 3: H20-N1-C2-O3 8°; N1-C2-C4-C5 -22°; N6-C7-S8-O9 -135°; C7-S8-C11-C12 -168° | 0.022
- 4: H20-N1-C2-O3 9°; N1-C2-C4-C5 -22°; N6-C7-S8-O9 -127°; C7-S8-C11-C12 -173° | 0.022

NC(=O)c1cnc(S(=O)(=O)[C@H]2C[C@@H]3CCC[C@@H]32)nc1:

- 1: H20-N1-C2-O3 163°; N1-C2-C4-C5 164°; N6-C7-S8-O9 -128°; C7-S8-C11-C12 -170° | 0.000
- 2: H20-N1-C2-O3 162°; N1-C2-C4-C5 -20°; N6-C7-S8-O9 -58°; C7-S8-C11-C12 71° | 0.004
- 3: H20-N1-C2-O3 -7°; N1-C2-C4-C5 19°; N6-C7-S8-O9 72°; C7-S8-C11-C12 72° | 0.006
- 4: H20-N1-C2-O3 8°; N1-C2-C4-C5 -23°; N6-C7-S8-O9 -138°; C7-S8-C11-C12 -168° | 0.021
- 5: H20-N1-C2-O3 -8°; N1-C2-C4-C5 19°; N6-C7-S8-O9 -107°; C7-S8-C11-C12 70° | 0.027

NC(=O)c1cnc2c(c1N)CC[C@H](O)[C@H]2C(N)=O:

- 1: H19-N1-C2-O3 160°; N1-C2-C4-C5 -18°; C8-C9-N10-H22 -14°; C12-C13-O14-H29 175°; C13-C15-C16-N17 173°; hydrogen bond N10-H···O3 1.90 Å; hydrogen bond O14-H···O18 1.98 Å; hydrogen bond N17-H···N6 1.93 Å | 0.000
- 2: H19-N1-C2-O3 -8°; N1-C2-C4-C5 15°; C8-C9-N10-H22 171°; C12-C13-O14-H29 176°; C13-C15-C16-N17 175°; hydrogen bond N10-H···O3 1.88 Å; hydrogen bond O14-H···O18 1.97 Å; hydrogen bond N17-H···N6 1.94 Å | 0.006
- 3: H19-N1-C2-O3 -159°; N1-C2-C4-C5 15°; C8-C9-N10-H22 170°; C12-C13-O14-H29 174°; C13-C15-C16-N17 -173°; hydrogen bond N10-H···O3 1.89 Å; hydrogen bond N17-H···N6 2.12 Å | 0.096
- 4: H19-N1-C2-O3 159°; N1-C2-C4-C5 -14°; C8-C9-N10-H22 -7°; C12-C13-O14-H29 66°; C13-C15-C16-N17 -176°; hydrogen bond N10-H···O3 1.89 Å; hydrogen bond N17-H···N6 2.10 Å | 0.105
- 5: H19-N1-C2-O3 -8°; N1-C2-C4-C5 15°; C8-C9-N10-H22 10°; C12-C13-O14-H29 -68°; C13-C15-C16-N17 -175°; hydrogen bond N10-H···O3 1.89 Å; hydrogen bond N17-H···N6 2.14 Å | 0.125

NC(=O)c1cnc2c(c1N)CC[C@H](O)[C@@H]2C(N)=O:

- 1: H19-N1-C2-O3 -8°; N1-C2-C4-C5 17°; C8-C9-N10-H22 16°; C12-C13-O14-H29 176°; C13-C15-C16-N17 180°; hydrogen bond N10-H···O3 1.90 Å; hydrogen bond O14-H···O18 1.94 Å; hydrogen bond N17-H···N6 1.95 Å | 0.000
- 2: H19-N1-C2-O3 159°; N1-C2-C4-C5 -13°; C8-C9-N10-H22 -176°; C12-C13-O14-H29 177°; C13-C15-C16-N17 178°; hydrogen bond N10-H···O3 1.89 Å; hydrogen bond O14-H···O18 1.95 Å; hydrogen bond N17-H···N6 1.96 Å | 0.004
- 3: H19-N1-C2-O3 -160°; N1-C2-C4-C5 15°; C8-C9-N10-H22 6°; C12-C13-O14-H29 -69°; C13-C15-C16-N17 -179°; hydrogen bond N10-H···O3 1.89 Å; hydrogen bond O14-H···O18 1.92 Å; hydrogen bond N17-H···N6 2.10 Å | 0.006
- 4: H19-N1-C2-O3 8°; N1-C2-C4-C5 -16°; C8-C9-N10-H22 -11°; C12-C13-O14-H29 -68°; C13-C15-C16-N17 179°; hydrogen bond N10-H···O3 1.89 Å; hydrogen bond O14-H···O18 1.93 Å; hydrogen bond N17-H···N6 2.11 Å | 0.010

NC(=O)c1cnc2c(n1)CCCS2:

- 1: H14-N1-C2-O3 -180°; N1-C2-C4-C5 -180° | 0.000
- 2: H14-N1-C2-O3 159°; N1-C2-C4-C5 -30° | 0.317